Computed forces (±0.00018 hartree/bohr), one bond to hydrogen stretched or pressed. Atoms in the order of the SMILES, hydrogens last

molecule	bond	relaxed length (bohr)	length (bohr)	force on H, away from its neighbour (hartree/bohr)	energy above the relaxed shape (hartree)
CS[C@H](CC=O)Cc1ccc(Cl)cc1	C7–H23	2.064	2.477	-0.0752	0.0191